**Geometry and vibrations of O=C(Nc1nccc2ccccc12)c1ncno1, C12H8N4O2 (computed, isolated molecules, Å, at the energy minimum)**

26
O=C(Nc1nccc2ccccc12)c1ncno1
O -1.1833 1.8390 -0.2538
C -0.5284 1.4660 -1.1990
N 0.1517 0.2904 -1.3191
C -0.0114 -0.8278 -0.4674
N -0.2777 -1.9407 -1.1013
C -0.4474 -3.0681 -0.3643
C -0.3737 -3.0905 0.9999
C -0.0433 -1.9026 1.6926
C 0.1162 -1.8640 3.0991
C 0.5137 -0.7082 3.7172
C 0.7775 0.4540 2.9590
C 0.6109 0.4517 1.5990
C 0.1761 -0.7231 0.9401
C -0.3654 2.3146 -2.4229
N 0.2043 1.9818 -3.5399
C 0.0340 3.1237 -4.2797
N -0.5910 4.0871 -3.6646
O -0.8649 3.5446 -2.4082
H 0.4351 0.0532 -2.2604
H -0.6606 -3.9638 -0.9300
H -0.5382 -4.0085 1.5461
H -0.0691 -2.7630 3.6711
H 0.6374 -0.6840 4.7906
H 1.1098 1.3531 3.4574
H 0.8075 1.3456 1.0298
H 0.3800 3.2395 -5.2915

Vibrational wavenumbers, cm⁻¹: 37, 46, 55, 100, 131, 159, 186, 211, 275, 287, 317, 422, 449, 474, 490, 519, 538, 577, 617, 635, 653, 665, 678, 740, 755, 797, 805, 808, 836, 876, 892, 917, 921, 927, 974, 975, 983, 1003, 1021, 1039, 1082, 1102, 1162, 1172, 1188, 1205, 1240, 1263, 1270, 1301, 1353, 1374, 1400, 1426, 1456, 1484, 1495, 1539, 1551, 1604, 1616, 1634, 1677, 1783, 3182, 3188, 3195, 3205, 3207, 3235, 3279, 3563
Zero-point energy: 119.0 kcal/mol
Entropy at 298.15 K (vibrations below 60 cm^-1 counted as 60): 486.6 J/(mol K)
Rotational constants (GHz): 1.035, 0.238, 0.201